**Bond dissociation enthalpy by substituent (computed, gas phase, 298.15 K, ±0.5 kcal/mol)**

substituent: molecule, product, bond dissociation enthalpy (kcal/mol)
- amino: NCCS, [CH2]N + [CH2]S, 77.1
- methoxy: COCCS, [CH2]OC + [CH2]S, 81.1
- bromo: SCCBr, [CH2]S + [CH2]Br, 83.8
- 2-oxopropyl: CC(=O)CCCS, [CH2]CC(C)=O + [CH2]S, 84.1
- benzyl: SCCCc1ccccc1, [CH2]S + [CH2]Cc1ccccc1, 84.5

- dimethylamino: CN(C)c1cccc(CCC=O)c1, CN(C)c1[c]c(CCC=O)ccc1 + [H], 111.3
- isopropyl: CC(C)c1cccc(CCC=O)c1, CC(C)c1[c]c(CCC=O)ccc1 + [H], 111.9
- carboxy: O=CCCc1cccc(C(=O)O)c1, O=CCCc1[c]c(C(=O)O)ccc1 + [H], 113.5
- acetamido: CC(=O)Nc1cccc(CCC=O)c1, CC(=O)Nc1[c]c(CCC=O)ccc1 + [H], 113.5
- fluoro: O=CCCc1cccc(F)c1, O=CCCc1[c]c(F)ccc1 + [H], 114.8